Electron affinities of radicals (computed, gas phase, 298.15 K, ±1.9 kJ/mol):

{"radical": "C=Cc1nc([NH])co1", "anion": "C=Cc1nc([NH-])co1", "electron_affinity_kj_per_mol": 139}
{"radical": "CC(N)C(=O)[N]CCl", "anion": "CC(N)C(=O)[N-]CCl", "electron_affinity_kj_per_mol": 334}
{"radical": "N#Cc1cnc([O])nc1", "anion": "N#Cc1cnc([O-])nc1", "electron_affinity_kj_per_mol": 393}